Electron affinities of radicals (computed, isolated molecules, 298.15 K, ±0.02 eV)

| radical | anion | electron affinity (eV) |
| --- | --- | --- |
| [CH2]C(=O)OCC=CC(=O)CCc1ccccc1 | [CH2-]C(=O)OCC=CC(=O)CCc1ccccc1 | 2.122 |
| C#CCC(=O)CC(=O)[CH]C=C | C#CCC(=O)CC(=O)[CH-]C=C | 2.304 |
| CC(=O)OCC=CC(=O)[CH]Cc1ccccc1 | CC(=O)OCC=CC(=O)[CH-]Cc1ccccc1 | 2.377 |
| C#C[CH]C(=O)CC(=O)CC=C | C#C[CH-]C(=O)CC(=O)CC=C | 2.589 |
| [CH2]S(=O)(=O)OCOc1ccccc1 | [CH2-]S(=O)(=O)OCOc1ccccc1 | 2.689 |
| O=C([CH]OC(F)(F)F)CC(O)CCl | O=C([CH-]OC(F)(F)F)CC(O)CCl | 2.855 |
| O=C([CH]C(O)CCl)COC(F)(F)F | O=C([CH-]C(O)CCl)COC(F)(F)F | 2.939 |
| C#CCC(=O)[CH]C(=O)CC=C | C#CCC(=O)[CH-]C(=O)CC=C | 3.058 |
| C[N]c1nnno1 | C[N-]c1nnno1 | 3.097 |
| [O]C(CCl)CC(=O)COC(F)(F)F | O=C(COC(F)(F)F)CC([O-])CCl | 3.248 |
| [C]#CCC(=O)CC(=O)CC=C | [C-]#CCC(=O)CC(=O)CC=C | 3.622 |